## Computed reaction thermochemistry (gas phase, 298.15 K, ±0.03 eV)

reaction	type	reaction enthalpy (eV)
C=C(C)C1CCC=CC1OC(F)(F)F + chlorine (ClCl) -> C=C(CCl)C1CCC=CC1OC(F)(F)F + hydrogen chloride (Cl)	chlorination of a saturated carbon	-1.191
CC(C)(C)CO[SiH2]CCO -> C=C[SiH2]OCC(C)(C)C + water (O)	loss of water	0.471
C#Cc1cccc(F)c1 + hydrogen ([H][H]) -> C=Cc1cccc(F)c1	hydrogenation of the C#C bond to C=C	-1.786
CS(=O)(=O)c1ccc(N)[nH]1 + nitric acid (O[N+](=O)[O-]) -> CS(=O)(=O)c1cc([N+](=O)[O-])c(N)[nH]1 + water (O)	nitration of the aromatic ring with nitric acid	-1.465
CC(=O)Nc1ccc(N=[N+]=[N-])cc1 + chlorine (ClCl) -> [N-]=[N+]=Nc1ccc(NC(=O)CCl)cc1 + hydrogen chloride (Cl)	chlorination of a saturated carbon	-1.171
COC1CCCC(N[N+](=O)[O-])C1 + chlorine (ClCl) -> COC1CCCC(N[N+](=O)[O-])C1Cl + hydrogen chloride (Cl)	chlorination of a saturated carbon	-1.364